A distorted molecule, calculated positions (Å) and forces (kcal/mol/Å, ±0.2). Atoms in the order of the SMILES, hydrogens last

CC(C)c1ccc([N+](=O)[O-])s1

Energy above the relaxed shape: 6.3 kcal/mol

20
positions, forces
C 0.352 2.470 -0.314 7.3 -34.3 31.5
C -0.558 1.280 -0.738 20.3 27.4 -13.2
C -0.339 1.003 -2.228 -6.6 -1.5 -16.3
C -0.310 0.086 0.075 -5.9 -51.2 36.1
C -1.215 -0.631 0.887 -6.0 46.6 -18.0
C -0.638 -1.729 1.547 -50.1 -14.5 14.0
C 0.629 -1.940 1.198 37.7 32.2 -29.9
N 1.511 -2.960 1.616 -19.1 -9.1 15.3
O 2.652 -2.975 1.195 9.0 -0.7 -3.1
O 1.005 -3.760 2.395 10.5 -10.3 3.2
S 1.238 -0.717 0.128 -7.5 2.4 -2.6
H 0.120 3.342 -0.870 -3.6 18.2 -12.4
H 0.232 2.667 0.771 -0.9 0.6 -14.2
H 1.415 2.194 -0.445 -10.9 4.6 -3.6
H -1.586 1.568 -0.557 -7.6 1.2 -1.9
H -0.619 1.867 -2.859 7.9 -5.8 10.6
H -0.969 0.185 -2.576 -1.6 -2.6 2.9
H 0.696 0.698 -2.457 -7.1 7.7 5.5
H -2.266 -0.259 1.016 27.2 -14.5 -1.8
H -1.205 -2.388 2.200 6.9 3.5 -2.4